Conformers, calculated (gas phase, atoms numbered as in the SMILES, hydrogens last, ±0.1 kcal/mol)

CC[C@@]12CCCC[C@H](C(=O)OC)[C@H]1C2:

conformer: shape | ΔE (kcal/mol)
1: C1-C2-C3-C4 77°; C7-C8-C9-O10 -30°; C8-C9-O11-C12 175° | 0.00
2: C1-C2-C3-C4 76°; C7-C8-C9-O10 -40°; C8-C9-O11-C12 177° | 0.03
3: C1-C2-C3-C4 75°; C7-C8-C9-O10 118°; C8-C9-O11-C12 180° | 0.65
4: C1-C2-C3-C4 76°; C7-C8-C9-O10 -37°; C8-C9-O11-C12 176° | 1.56
5: C1-C2-C3-C4 77°; C7-C8-C9-O10 110°; C8-C9-O11-C12 179° | 2.19

CC[C@@]12CCCC[C@@]1(C)CCC[C@@]2(N)Cc1cncnc1:

1: C1-C2-C3-C4 32°; C12-C13-N14-H44 175°; C12-C13-C15-C16 -64°; C13-C15-C16-C17 90°; C2 on C3 axial; C13 on C3 equatorial; C9 on C8 axial; C10 on C8 equatorial; C2 on C3 axial; C4 on C3 equatorial; C7 on C8 equatorial; C9 on C8 axial; N14 on C13 axial; C15 on C13 equatorial | 0.00
2: C1-C2-C3-C4 31°; C12-C13-N14-H44 -60°; C12-C13-C15-C16 -65°; C13-C15-C16-C17 91°; C2 on C3 axial; C13 on C3 equatorial; C9 on C8 axial; C10 on C8 equatorial; C2 on C3 axial; C4 on C3 equatorial; C7 on C8 equatorial; C9 on C8 axial; N14 on C13 axial; C15 on C13 equatorial | 0.37
3: C1-C2-C3-C4 31°; C12-C13-N14-H44 -51°; C12-C13-C15-C16 -59°; C13-C15-C16-C17 98°; C2 on C3 axial; C13 on C3 equatorial; C9 on C8 axial; C10 on C8 equatorial; C2 on C3 axial; C4 on C3 equatorial; C7 on C8 equatorial; C9 on C8 axial; N14 on C13 axial; C15 on C13 equatorial | 1.18
4: C1-C2-C3-C4 34°; C12-C13-N14-H44 -52°; C12-C13-C15-C16 -175°; C13-C15-C16-C17 37°; C2 on C3 axial; C13 on C3 equatorial; C9 on C8 axial; C10 on C8 equatorial; C2 on C3 axial; C4 on C3 equatorial; C7 on C8 equatorial; C9 on C8 axial; N14 on C13 axial; C15 on C13 equatorial | 3.42
5: C1-C2-C3-C4 -85°; C12-C13-N14-H44 58°; C12-C13-C15-C16 -67°; C13-C15-C16-C17 89°; C2 on C3 axial; C13 on C3 equatorial; C9 on C8 axial; C10 on C8 equatorial; C2 on C3 axial; C4 on C3 equatorial; C7 on C8 equatorial; C9 on C8 axial; N14 on C13 axial; C15 on C13 equatorial | 4.54

CC[C@@]12CCCC[C@]1(C)CCC[C@]2(N)Cc1cncnc1:

1: C1-C2-C3-C4 53°; C12-C13-N14-H44 -172°; C12-C13-C15-C16 67°; C13-C15-C16-C17 88°; C2 on C3 axial; C13 on C3 equatorial; C9 on C8 equatorial; C10 on C8 axial; C2 on C3 equatorial; C4 on C3 axial; C7 on C8 equatorial; C9 on C8 axial; N14 on C13 axial; C15 on C13 equatorial | 0.00
2: C1-C2-C3-C4 54°; C12-C13-N14-H44 44°; C12-C13-C15-C16 58°; C13-C15-C16-C17 81°; C2 on C3 axial; C13 on C3 equatorial; C9 on C8 equatorial; C10 on C8 axial; C2 on C3 equatorial; C4 on C3 axial; C7 on C8 equatorial; C9 on C8 axial; N14 on C13 axial; C15 on C13 equatorial | 2.20
3: C1-C2-C3-C4 37°; C12-C13-N14-H44 49°; C12-C13-C15-C16 45°; C13-C15-C16-C17 79°; C2 on C3 axial; C13 on C3 equatorial; C9 on C8 equatorial; C10 on C8 axial; C2 on C3 equatorial; C4 on C3 axial; C7 on C8 equatorial; C9 on C8 axial; N14 on C13 axial; C15 on C13 equatorial | 2.21
4: C1-C2-C3-C4 156°; C12-C13-N14-H44 -167°; C12-C13-C15-C16 69°; C13-C15-C16-C17 -91°; C2 on C3 axial; C13 on C3 equatorial; C9 on C8 equatorial; C10 on C8 axial; C2 on C3 equatorial; C4 on C3 axial; C7 on C8 equatorial; C9 on C8 axial; N14 on C13 axial; C15 on C13 equatorial | 2.34
5: C1-C2-C3-C4 55°; C12-C13-N14-H44 67°; C12-C13-C15-C16 65°; C13-C15-C16-C17 84° | 5.37

CC[C@@]12CCCC[C@@]1(N(C)C)CCO2:

1: C1-C2-C3-C4 69°; C7-C8-N9-C10 56°; C2 on C3 axial; O14 on C3 equatorial; N9 on C8 axial; C12 on C8 equatorial | 0.00
2: C1-C2-C3-C4 -178°; C7-C8-N9-C10 -177°; C2 on C3 axial; O14 on C3 equatorial; N9 on C8 axial; C12 on C8 equatorial | 4.16
3: C1-C2-C3-C4 76°; C7-C8-N9-C10 53° | 4.88
4: C1-C2-C3-C4 -29°; C7-C8-N9-C10 -178° | 5.93
5: C1-C2-C3-C4 63°; C7-C8-N9-C10 43°; C2 on C3 axial; O14 on C3 equatorial; N9 on C8 axial; C12 on C8 equatorial | 6.74